Computed conformers (isolated molecules, atoms numbered as in the SMILES, hydrogens last, ±0.4 kJ/mol)

**C[C@@H](C#COc1nnon1)C[C@@H]1CCCC[C@H]1/C=N\O**

{"conformer": "1", "shape": "C4-O5-C6-N7 179°; C1-C2-C11-C12 167°; C2-C11-C12-C13 73°; C16-C17-C18-N19 -113°; C18-N19-O20-H38 179°; C11 on C12 equatorial; C18 on C17 equatorial", "energy_above_the_lowest_kj_per_mol": 0.0}
{"conformer": "2", "shape": "C4-O5-C6-N7 -1°; C1-C2-C11-C12 165°; C2-C11-C12-C13 70°; C16-C17-C18-N19 70°; C18-N19-O20-H38 -179°; C11 on C12 equatorial; C18 on C17 equatorial", "energy_above_the_lowest_kj_per_mol": 14.8}
{"conformer": "3", "shape": "C4-O5-C6-N7 -180°; C1-C2-C11-C12 98°; C2-C11-C12-C13 -58°; C16-C17-C18-N19 69°; C18-N19-O20-H38 -180°; C11 on C12 equatorial; C18 on C17 equatorial", "energy_above_the_lowest_kj_per_mol": 16.1}
{"conformer": "4", "shape": "C4-O5-C6-N7 3°; C1-C2-C11-C12 144°; C2-C11-C12-C13 -177°; C16-C17-C18-N19 70°; C18-N19-O20-H38 -178°; C11 on C12 equatorial; C18 on C17 equatorial", "energy_above_the_lowest_kj_per_mol": 16.7}
{"conformer": "5", "shape": "C4-O5-C6-N7 180°; C1-C2-C11-C12 180°; C2-C11-C12-C13 -66°; C16-C17-C18-N19 -132°; C18-N19-O20-H38 178°", "energy_above_the_lowest_kj_per_mol": 19.8}

**Cc1ccc(C=O)c2cnc([C@@H](C)c3ccncc3C=O)nc12**

{"conformer": "1", "shape": "C4-C5-C6-O7 180°; N10-C11-C12-C13 72°; C11-C12-C14-C15 -113°; C18-C19-C20-O21 177°", "energy_above_the_lowest_kj_per_mol": 0.0}
{"conformer": "2", "shape": "C4-C5-C6-O7 179°; N10-C11-C12-C13 167°; C11-C12-C14-C15 -35°; C18-C19-C20-O21 -171°", "energy_above_the_lowest_kj_per_mol": 2.3}
{"conformer": "3", "shape": "C4-C5-C6-O7 179°; N10-C11-C12-C13 162°; C11-C12-C14-C15 -80°; C18-C19-C20-O21 -11°", "energy_above_the_lowest_kj_per_mol": 7.9}
{"conformer": "4", "shape": "C4-C5-C6-O7 179°; N10-C11-C12-C13 127°; C11-C12-C14-C15 -93°; C18-C19-C20-O21 -7°", "energy_above_the_lowest_kj_per_mol": 8.0}

**C=C[C@@H](B(O)O)[S@](C)=O**

{"conformer": "1", "shape": "C1-C2-C3-B4 147°; C2-C3-B4-O5 -21°; C3-B4-O5-H14 -179°; C3-B4-O6-H15 -5°; C2-C3-S7-C8 -64°; hydrogen bond O6-H···O9 1.78 Å", "energy_above_the_lowest_kj_per_mol": 0.0}
{"conformer": "2", "shape": "C1-C2-C3-B4 125°; C2-C3-B4-O5 -27°; C3-B4-O5-H14 -1°; C3-B4-O6-H15 -1°; C2-C3-S7-C8 -64°; hydrogen bond O6-H···O9 1.80 Å", "energy_above_the_lowest_kj_per_mol": 10.2}
{"conformer": "3", "shape": "C1-C2-C3-B4 101°; C2-C3-B4-O5 -17°; C3-B4-O5-H14 2°; C3-B4-O6-H15 180°; C2-C3-S7-C8 58°", "energy_above_the_lowest_kj_per_mol": 23.7}